## Electron affinities of radicals (calculated, isolated molecules, 298.15 K, from a machine-learned potential, ±0.02 eV)

radical: anion | electron affinity (eV)
- CC(=S)OC[S]: CC(=S)OC[S-] | 2.437
- COOc1cccc([CH]C#N)c1: COOc1cccc([CH-]C#N)c1 | 2.075
- C[C]1CC(C(C)(C)C)CCC1=O: C[C-]1CC(C(C)(C)C)CCC1=O | 1.514
- CC1CC(C(C)(C)C)C[CH]C1=O: CC1CC(C(C)(C)C)C[CH-]C1=O | 1.500